**Electron affinities of radicals (computed, isolated molecules, 298.15 K, from a machine-learned potential, ±0.5 kcal/mol)**

radical: anion | electron affinity (kcal/mol)
[NH]C(=O)c1cccc(N)n1: [NH-]C(=O)c1cccc(N)n1 | 65.9